## Conformers (computed, gas phase, atoms numbered as in the SMILES, hydrogens last, ±0.4 kJ/mol)

### COC(=O)[C@@H]1C=C(c2ccc(N)cc2)C1

{"conformer": "1", "shape": "C1-O2-C3-O4 -1°; O2-C3-C5-C6 -84°; C6-C7-C8-C9 -179°; C10-C11-N12-H23 26°", "relative_energy_kj_per_mol": 0.0}
{"conformer": "2", "shape": "C1-O2-C3-O4 1°; O2-C3-C5-C6 -175°; C6-C7-C8-C9 -1°; C10-C11-N12-H23 -157°", "relative_energy_kj_per_mol": 2.3}
{"conformer": "3", "shape": "C1-O2-C3-O4 -1°; O2-C3-C5-C6 31°; C6-C7-C8-C9 2°; C10-C11-N12-H23 158°", "relative_energy_kj_per_mol": 3.0}
{"conformer": "4", "shape": "C1-O2-C3-O4 -1°; O2-C3-C5-C6 29°; C6-C7-C8-C9 -2°; C10-C11-N12-H23 -27°", "relative_energy_kj_per_mol": 3.0}

### CCO[C@@H]1NC[C@@H](CN)C[C@@H]1C

{"conformer": "1", "shape": "C1-C2-O3-C4 -174°; C2-O3-C4-N5 -65°; C6-C7-C8-N9 -177°; C7-C8-N9-H25 169°; O3 on C4 axial; C8 on C7 axial; C12 on C11 equatorial", "relative_energy_kj_per_mol": 0.0}
{"conformer": "2", "shape": "C1-C2-O3-C4 -87°; C2-O3-C4-N5 -79°; C6-C7-C8-N9 -179°; C7-C8-N9-H25 -67°; O3 on C4 axial; C8 on C7 axial; C12 on C11 equatorial", "relative_energy_kj_per_mol": 4.9}
{"conformer": "3", "shape": "C1-C2-O3-C4 179°; C2-O3-C4-N5 -69°; C6-C7-C8-N9 -64°; C7-C8-N9-H25 73°; O3 on C4 equatorial; C8 on C7 equatorial; C12 on C11 axial", "relative_energy_kj_per_mol": 5.3}
{"conformer": "4", "shape": "C1-C2-O3-C4 179°; C2-O3-C4-N5 -69°; C6-C7-C8-N9 -175°; C7-C8-N9-H25 -62°; O3 on C4 equatorial; C8 on C7 equatorial; C12 on C11 axial", "relative_energy_kj_per_mol": 5.9}
{"conformer": "5", "shape": "C1-C2-O3-C4 177°; C2-O3-C4-N5 -70°; C6-C7-C8-N9 63°; C7-C8-N9-H25 77°; O3 on C4 equatorial; C8 on C7 equatorial; C12 on C11 axial", "relative_energy_kj_per_mol": 7.3}

### CCO[C@@H]1NC[C@H](CN)C[C@@H]1C

{"conformer": "1", "shape": "C1-C2-O3-C4 -172°; C2-O3-C4-N5 -64°; C6-C7-C8-N9 175°; C7-C8-N9-H25 70°; O3 on C4 axial; C8 on C7 equatorial; C12 on C11 equatorial", "relative_energy_kj_per_mol": 0.0}
{"conformer": "2", "shape": "C1-C2-O3-C4 -180°; C2-O3-C4-N5 -65°; C6-C7-C8-N9 64°; C7-C8-N9-H25 69°; O3 on C4 axial; C8 on C7 equatorial; C12 on C11 equatorial", "relative_energy_kj_per_mol": 4.6}
{"conformer": "3", "shape": "C1-C2-O3-C4 178°; C2-O3-C4-N5 -67°; C6-C7-C8-N9 -64°; C7-C8-N9-H25 -59°; O3 on C4 axial; C8 on C7 equatorial; C12 on C11 equatorial", "relative_energy_kj_per_mol": 8.0}
{"conformer": "4", "shape": "C1-C2-O3-C4 -87°; C2-O3-C4-N5 -70°; C6-C7-C8-N9 64°; C7-C8-N9-H25 70°; O3 on C4 axial; C8 on C7 equatorial; C12 on C11 equatorial", "relative_energy_kj_per_mol": 8.9}
{"conformer": "5", "shape": "C1-C2-O3-C4 -87°; C2-O3-C4-N5 -71°; C6-C7-C8-N9 176°; C7-C8-N9-H25 -57°; O3 on C4 axial; C8 on C7 equatorial; C12 on C11 equatorial", "relative_energy_kj_per_mol": 9.9}

### CCO[C@@H]1NC[C@H](CN)C[C@H]1C

{"conformer": "1", "shape": "C1-C2-O3-C4 178°; C2-O3-C4-N5 -70°; C6-C7-C8-N9 63°; C7-C8-N9-H25 67°; O3 on C4 equatorial; C8 on C7 axial; C12 on C11 equatorial", "relative_energy_kj_per_mol": 0.0}
{"conformer": "2", "shape": "C1-C2-O3-C4 -87°; C2-O3-C4-N5 -74°; C6-C7-C8-N9 63°; C7-C8-N9-H25 68°; O3 on C4 equatorial; C8 on C7 axial; C12 on C11 equatorial", "relative_energy_kj_per_mol": 3.2}
{"conformer": "3", "shape": "C1-C2-O3-C4 -87°; C2-O3-C4-N5 -75°; C6-C7-C8-N9 65°; C7-C8-N9-H25 -63°; O3 on C4 equatorial; C8 on C7 axial; C12 on C11 equatorial", "relative_energy_kj_per_mol": 5.8}
{"conformer": "4", "shape": "C1-C2-O3-C4 72°; C2-O3-C4-N5 -91°; C6-C7-C8-N9 66°; C7-C8-N9-H25 -64°; O3 on C4 equatorial; C8 on C7 axial; C12 on C11 equatorial", "relative_energy_kj_per_mol": 11.7}
{"conformer": "5", "shape": "C1-C2-O3-C4 70°; C2-O3-C4-N5 -91°; C6-C7-C8-N9 176°; C7-C8-N9-H25 -53°; O3 on C4 equatorial; C8 on C7 axial; C12 on C11 equatorial", "relative_energy_kj_per_mol": 12.0}